**Computed conformers (isolated molecules, atoms numbered as in the SMILES, hydrogens last, ±0.4 kJ/mol)**

**[N-]=[N+]=CC(=O)CBr**

conformer,shape,ΔE (kJ/mol)
1,N2-C3-C4-O5 -1°; C3-C4-C6-Br7 23°,0.00
2,N2-C3-C4-O5 -179°; C3-C4-C6-Br7 72°,6.51
3,N2-C3-C4-O5 180°; C3-C4-C6-Br7 -177°,15.79

**C#C[C@@H]1CN(C(=O)OC)CCO1**

conformer,shape,ΔE (kJ/mol)
1,C4-N5-C6-O7 -167°; N5-C6-O8-C9 -180°,0.00
2,C4-N5-C6-O7 -169°; N5-C6-O8-C9 178°,0.85
3,C4-N5-C6-O7 10°; N5-C6-O8-C9 -178°,1.38
4,C4-N5-C6-O7 -9°; N5-C6-O8-C9 178°,2.05

**c1coc(C[P@@H]c2ccncc2)c1**

conformer,shape,ΔE (kJ/mol)
1,O3-C4-C5-P6 -69°; C4-C5-P6-C7 -47°; C5-P6-C7-C8 84°,0.00
2,O3-C4-C5-P6 91°; C4-C5-P6-C7 -42°; C5-P6-C7-C8 88°,2.98
3,O3-C4-C5-P6 70°; C4-C5-P6-C7 69°; C5-P6-C7-C8 91°,5.15
4,O3-C4-C5-P6 -104°; C4-C5-P6-C7 65°; C5-P6-C7-C8 99°,6.61
5,O3-C4-C5-P6 72°; C4-C5-P6-C7 -165°; C5-P6-C7-C8 85°,8.10

**CC(C)(CC(N)=O)c1cnc(NS(=O)(=O)c2cnc[nH]2)cn1**

conformer,shape,ΔE (kJ/mol)
1,C1-C2-C4-C5 161°; C2-C4-C5-N6 -146°; C4-C5-N6-H31 166°; C1-C2-C8-C9 118°; N10-C11-N12-S13 127°; hydrogen bond N6-H···N18 2.16 Å,0.00
2,C1-C2-C4-C5 -174°; C2-C4-C5-N6 104°; C4-C5-N6-H31 -173°; C1-C2-C8-C9 -117°; N10-C11-N12-S13 130°,11.67
3,C1-C2-C4-C5 88°; C2-C4-C5-N6 -47°; C4-C5-N6-H31 169°; C1-C2-C8-C9 0°; N10-C11-N12-S13 -128°,13.65
4,C1-C2-C4-C5 173°; C2-C4-C5-N6 -177°; C4-C5-N6-H31 173°; C1-C2-C8-C9 111°; N10-C11-N12-S13 -127°,13.70
5,C1-C2-C4-C5 67°; C2-C4-C5-N6 105°; C4-C5-N6-H31 -11°; C1-C2-C8-C9 5°; N10-C11-N12-S13 40°; hydrogen bond N20-H···N10 2.15 Å,13.79

**C=C[C@@H]1COC(=O)[C@@H]1C=O**

conformer,shape,ΔE (kJ/mol)
1,C1-C2-C3-C4 -122°; C6-C8-C9-O10 -97°,0.00
2,C1-C2-C3-C4 15°; C6-C8-C9-O10 -153°,1.73
3,C1-C2-C3-C4 -131°; C6-C8-C9-O10 150°,3.55
4,C1-C2-C3-C4 93°; C6-C8-C9-O10 -164°,7.70
5,C1-C2-C3-C4 2°; C6-C8-C9-O10 -27°,8.79

**C=C[C@@H]1COC(=O)[C@H]1C=O**

conformer,shape,ΔE (kJ/mol)
1,C1-C2-C3-C4 -126°; C6-C8-C9-O10 122°,0.00
2,C1-C2-C3-C4 -127°; C6-C8-C9-O10 118°,2.17
3,C1-C2-C3-C4 128°; C6-C8-C9-O10 125°,3.99
4,C1-C2-C3-C4 103°; C6-C8-C9-O10 117°,4.13
5,C1-C2-C3-C4 -120°; C6-C8-C9-O10 -136°,6.19